# Geometry, calculated (isolated molecules, Å, at the energy minimum)

17
C4H6N2O4S
C -1.6637 -1.9301 -0.8837
C 2.0156 2.6820 0.0555
H -0.0074 0.0716 1.7838
N 2.5848 2.2947 -1.0470
H 0.0828 -1.6899 1.4326
H -1.5860 -2.8607 -0.3290
C 1.4344 0.7249 -0.0783
H -0.8457 -1.8078 -1.5880
N 1.2772 1.7312 0.7170
C -0.0359 -0.6958 1.0124
H 2.1319 3.6915 0.4094
H -2.6197 -1.8740 -1.3991
S -1.6522 -0.5754 0.2446
O 2.1838 0.9399 -1.1464
O -1.6829 0.6371 -0.5126
O 0.9779 -0.5130 0.0370
O -2.5947 -0.8262 1.2918

Structure: CS(=O)(=O)COc1ncno1

47
C13H27N2O2PS2
H 0.8824 0.5470 -1.1445
H 2.7935 0.5825 0.1501
C -1.5947 0.6572 -0.0451
C 3.3997 2.2385 -1.0844
H -0.6677 -5.8316 1.3456
H -0.2403 -0.4169 2.5164
C -1.3546 -4.9917 1.2462
H 0.2469 -4.2114 -0.0246
C 2.4401 1.5895 -0.0861
H 0.4015 -3.6401 2.7998
H 2.2320 2.3678 -4.3598
H 0.7610 3.4493 -1.0728
H -2.4844 -3.9958 2.6213
H -2.7318 2.6763 1.7820
C -0.6612 -2.6675 1.1953
C 0.7409 2.3877 -2.8376
S 0.7462 -1.6457 0.7067
C 0.9868 1.4713 -0.5701
C 0.4693 -0.1696 1.7282
N 0.4662 2.5423 -1.4116
H 3.2881 3.3254 -1.0473
H -0.8710 -2.5519 3.3866
H 0.0926 3.0783 -3.3802
C -0.6043 -3.2602 2.6048
C 3.2301 1.7864 -2.5364
N -1.5468 -4.3739 2.5692
O -2.7320 -0.1080 2.1645
H 4.4163 2.0311 -0.7474
C 2.1814 2.5991 -3.2927
H 2.4758 2.1579 0.8492
S -3.0728 0.5146 0.9106
H -1.5725 -2.0757 1.1100
H 2.4338 3.6594 -3.1941
H -4.4342 2.1262 1.8497
H -1.7985 1.3041 -0.8993
C -3.5355 2.1851 1.2403
H -2.3015 -5.3806 0.8784
H 4.1836 1.9007 -3.0540
P -0.1594 1.3524 0.8862
H 0.4186 1.3791 -3.1078
H 2.9865 0.7204 -2.5742
H -1.3811 -0.3545 -0.4030
H 1.4119 0.0924 2.2084
C -0.7492 -3.9153 0.3084
H -3.7458 2.6848 0.2988
H -1.3563 -3.7352 -0.5762
O -4.0895 -0.0810 0.0924

Structure: CS(=O)(=O)C[P@@](CS[C@H]1CCNC1)[C@@H]1CCCCCN1

36
C10H12N6O6S2
O 3.1455 -0.7819 -1.2929
N 2.2306 2.2395 0.1530
C 1.0109 -2.2218 -0.8505
H 1.6750 -3.0724 -1.0028
C -0.4132 -3.4201 -2.9566
O -1.3753 -1.4231 -1.6000
N 2.7397 -0.6059 1.9148
O 1.6041 2.8508 -0.9627
C 2.1597 0.1063 1.2143
H -0.1224 0.3623 -1.0392
C -2.7853 2.9385 3.3951
C 1.3954 1.0662 0.3948
N -1.7535 2.5049 2.6637
C -0.6794 0.6287 1.5618
C 1.3245 1.8027 -1.8916
O -0.6259 -0.5625 1.3062
H 0.9240 -2.0011 0.2141
H 2.2091 1.5938 -2.4976
S -0.6497 -2.6419 -1.3955
H 0.5118 2.1347 -2.5286
H 0.2103 2.4785 1.4469
S 1.7694 -0.8411 -1.6854
C -1.7940 1.2152 2.3725
N -3.8406 0.9138 3.5289
O 1.4355 -0.9115 -3.0771
C 0.9403 0.5911 -1.0222
H -2.8847 -0.6423 2.5688
H 0.1702 -4.3254 -2.8137
H 0.0721 -2.7212 -3.6303
H -1.4150 -3.6672 -3.3014
H -2.8015 3.9842 3.6651
O -1.1179 -3.6190 -0.4643
H 3.1435 1.9076 -0.1636
N -3.8082 2.2109 3.8327
C -2.8456 0.4100 2.8070
N 0.2406 1.5185 1.1363

Structure: CS(=O)(=O)CS(=O)(=O)[C@@H]1CON[C@@]1(C#N)NC(=O)c1cnncn1

34
C7H13N5O6S3
H -0.6297 -5.3365 1.0810
N 0.6572 2.3753 -0.1621
C 1.5763 3.7380 -2.0461
N 2.0075 -0.8861 -0.4589
O -2.2594 5.2808 -1.8250
H -2.3396 -3.4195 2.8768
N -0.9584 4.7920 -1.9212
H -2.1800 6.1776 -2.1589
H -1.9200 -5.0840 3.4228
H 2.5085 3.1758 -1.9866
N 1.3359 -2.0706 -0.4263
H 0.3266 1.9946 -2.1656
C 0.0890 -1.9163 -0.1117
O 0.2951 -2.4303 2.8300
N 1.6626 1.4031 -0.0629
O -1.0380 -3.9802 -1.2425
H -1.6076 -3.6898 4.4919
O -2.1982 -2.8151 0.6189
O 1.4194 4.0891 -3.3993
O 0.8334 -4.7679 3.4822
C 1.2191 0.1116 -0.1500
C 0.4304 2.8752 -1.5246
H 0.6657 4.6851 -3.4386
C -1.6577 -4.0305 3.4599
S -0.9955 -3.2934 0.0049
H -1.7640 3.0713 -1.1303
S -0.4193 -0.3004 0.2032
C -0.1299 -4.3697 1.1316
C -0.8868 3.5906 -1.5070
H 0.8819 3.1309 0.4726
H 1.6737 4.6224 -1.4079
H 0.8971 -4.4584 0.7757
S -0.0251 -3.8252 2.8347
H 2.5296 1.5606 -0.5605

Structure: CS(=O)(=O)CS(=O)(=O)c1nnc(NN[C@@H](/C=N/O)CO)s1

34
C7H13N5O6S3
H -3.0270 -0.2477 0.6358
H 4.2997 -1.5970 -0.4433
S 2.9179 -2.6293 -2.0261
H -5.9579 1.5186 0.1063
H 4.9579 -1.3840 -2.0913
H 2.1162 -3.1667 -4.1097
H -1.7689 2.2146 1.5300
C 2.8080 -2.3999 -3.7680
N 2.5738 -0.0312 0.9673
N -3.4175 1.0133 3.6693
H -4.0742 -0.5846 2.7302
H -4.1138 2.5586 1.0469
O 2.7526 0.5524 -2.7440
O 4.5725 1.1367 -1.1581
H -0.7541 0.6192 2.7981
C -3.5407 0.3461 2.5899
O 1.6402 -2.3541 -1.4427
C -4.0525 1.6130 0.5004
O 3.5830 -3.8697 -1.7709
H -3.6923 1.8087 -0.5117
C 2.2650 0.3335 -0.2373
N -0.7885 0.5206 1.7905
O -2.7377 2.2376 3.4680
C 4.0567 -1.3599 -1.4796
S 3.4617 0.3211 -1.5203
N 1.5078 0.0276 1.8118
C -3.0646 0.6876 1.1948
H -2.7518 2.6175 4.3494
S 0.6232 0.7893 -0.4932
H 3.7897 -2.5549 -4.2067
O -5.2988 0.9416 0.4934
N -1.7418 1.2941 1.1066
C 0.4308 0.4317 1.1845
H 2.4254 -1.4044 -3.9703

Structure: CS(=O)(=O)CS(=O)(=O)c1nnc(NN[C@@H](/C=N\O)CO)s1

27
C7H11F3O4S2
C 0.3432 -1.5400 -0.5709
C -0.8056 0.7870 4.1914
H -0.3826 -2.2329 -0.1480
C -1.3966 1.5848 1.5683
S -0.2775 1.8980 2.9272
H -0.5770 1.5848 -1.2461
C 1.4694 -1.7624 -3.9889
C 0.1580 -0.1108 -0.0284
C 0.1232 -1.3971 -2.0762
O 1.4341 -1.4641 -2.6798
H -2.4027 1.8083 1.9196
F 0.9388 -2.9662 -4.2427
F 2.7346 -1.7812 -4.3702
H -1.1227 2.3243 0.8145
C 0.0796 0.7217 -1.3051
H 1.0798 1.0445 -1.6042
H -0.1423 0.9784 5.0317
H 0.9684 0.2011 0.6224
O -0.4623 -0.1611 -2.2847
S -1.3849 -0.0889 0.9289
O 1.0438 1.5156 2.5161
F 0.8130 -0.8874 -4.7469
H -1.8323 1.0172 4.4622
H -0.7005 -0.2347 3.8405
O -0.5294 3.2392 3.3651
H 1.3388 -1.9224 -0.3670
H -0.5082 -2.1556 -2.5289

Structure: CS(=O)(=O)CS[C@@H]1CO[C@@H](OC(F)(F)F)C1